Acidities (calculated, gas phase, 298.15 K, ±0.4 kcal/mol)

O=C1OCC1F:

ion formed: atom, deprotonation enthalpy (kcal/mol)
- O=C1OC[C-]1F: C, 367.6

O=C1OCC1O:

- O=C1OCC1[O-]: O, 354.2
- O=C1OC[C-]1O: C, 370.5

O=C1OCC1Oc1ccccc1:

- O=C1OC[C-]1Oc1ccccc1: C, 362.3

O=C1OCC1S:

- O=C1OCC1[S-]: S, 337.2
- O=C1OC[C-]1S: C, 354.5